Calculated positions (Å), displacements from the relaxed shape (Å), forces (meV/Å, ±9) and work on the way back, half of force times distance (meV), a distorted molecule. Atoms in the order of the SMILES, hydrogens last

C=C[C@@H](O/C=C\C(F)F)OC(C)=O:

atom x y z dx dy dz Fx Fy Fz work
C1 0.621 1.643 3.041 0.079 -0.067 0.056 -2376 612 -3575 214
C2 0.834 1.210 1.569 -0.070 -0.091 -0.204 4569 4572 8656 1251
C3 -0.084 0.311 0.818 -0.159 -0.046 -0.160 14434 2607 -3392 936
O4 -0.193 1.008 -0.253 0.012 0.050 0.005 -4653 -330 -4736 48
C5 -1.356 0.473 -0.965 -0.117 0.060 -0.002 1397 -3493 8076 195
C6 -1.386 0.608 -2.176 0.058 -0.110 0.066 -2248 2595 -9409 518
C7 -0.510 1.559 -3.035 0.047 -0.063 -0.024 -6758 2059 9184 334
F8 -1.231 2.558 -3.516 0.029 -0.136 -0.041 -3177 4819 1571 406
F9 -0.291 1.083 -4.062 -0.215 0.104 0.052 6279 -8869 -12048 1449
O10 0.784 -0.829 0.691 -0.070 -0.008 -0.064 4307 -935 -1678 93
C11 0.362 -2.103 0.812 0.163 -0.094 0.055 -13859 13870 2832 1704
C12 1.187 -3.048 0.623 0.034 0.080 0.143 8162 -11273 -4419 628
O13 -0.944 -1.853 1.049 0.040 0.269 0.103 3262 -5965 -554 766
H14 -0.580 1.403 3.514 -0.199 0.031 0.077 3878 793 -1151 418
H15 1.248 2.653 3.486 0.094 0.259 -0.068 -1805 -3416 -1257 484
H16 2.057 1.662 1.452 0.234 0.030 0.144 -3820 -1863 -1036 549
H17 -0.671 0.147 1.440 0.175 0.069 -0.048 -11091 -2800 8469 1270
H18 -1.911 -0.474 -0.508 -0.035 -0.208 -0.095 1047 2691 -51 296
H19 -2.324 0.302 -2.696 -0.031 0.007 0.061 1040 -216 190 11
H20 0.169 1.924 -2.398 -0.120 -0.070 0.041 3733 1418 1600 241
H21 2.214 -3.185 1.053 0.208 -0.122 -0.096 -1123 1224 263 204
H22 1.495 -3.106 -0.514 -0.026 -0.073 0.025 -557 905 1669 5
H23 0.836 -4.108 0.611 0.193 -0.031 0.009 -643 998 794 74

Sum of the work: 12095 meV. Energy above the relaxed shape: 11882 meV